Computed heats of reaction (isolated molecules, 298.15 K, ±2 kJ/mol):

{"reaction": "N#CNCC(=O)O + C (methane) → CCNC#N + O=CO (formic acid)", "type": "exchange of groups with methane", "heat_of_reaction_kj_per_mol": 29}
{"reaction": "N#CNCC(=O)O + O (water) → NC(=O)NCC(=O)O", "type": "addition of water to the C≡N bond", "heat_of_reaction_kj_per_mol": -139}
{"reaction": "N#CNCC(=O)O + CO (methanol) → COC(=O)CNC#N + O (water)", "type": "esterification with methanol", "heat_of_reaction_kj_per_mol": -23}
{"reaction": "N#CNCC(=O)O + CN (methylamine) → CNC(=O)CNC#N + O (water)", "type": "condensation of the acid with methylamine", "heat_of_reaction_kj_per_mol": -34}
{"reaction": "NCOC(=O)C(O)F + O (water) → NCO + O=C(O)C(O)F", "type": "hydrolysis of the C(=O)-O bond", "heat_of_reaction_kj_per_mol": 22}
{"reaction": "NCOC(=O)C(O)F + C (methane) → CC(O)F + NCOC=O", "type": "exchange of groups with methane", "heat_of_reaction_kj_per_mol": 14}
{"reaction": "NCOC(=O)C(O)F → NCOC(=O)C(=O)F + [H][H] (hydrogen)", "type": "loss of hydrogen from the alcohol", "heat_of_reaction_kj_per_mol": 68}
{"reaction": "NCOC(=O)C(O)F + C (methane) → CC(=O)OCN + OCF", "type": "exchange of groups with methane", "heat_of_reaction_kj_per_mol": 12}
{"reaction": "CNC(=O)C[SiH3] + ClCl (chlorine) → CNC(=O)C([SiH3])Cl + Cl (hydrogen chloride)", "type": "chlorination of a saturated carbon", "heat_of_reaction_kj_per_mol": -113}
{"reaction": "CNC(=O)C[SiH3] + ClCl (chlorine) → O=C(C[SiH3])NCCl + Cl (hydrogen chloride)", "type": "chlorination of a saturated carbon", "heat_of_reaction_kj_per_mol": -119}
{"reaction": "CNC(=O)C[SiH3] + C (methane) → CNC(C)=O (N-methylacetamide) + C[SiH3]", "type": "exchange of groups with methane", "heat_of_reaction_kj_per_mol": 5}
{"reaction": "CNC(=O)C[SiH3] + C (methane) → CC[SiH3] + CNC=O", "type": "exchange of groups with methane", "heat_of_reaction_kj_per_mol": 43}
{"reaction": "CC(=O)CCCOC=O + CN (methylamine) → CN=C(C)CCCOC=O + O (water)", "type": "imine formation with methylamine", "heat_of_reaction_kj_per_mol": 9}
{"reaction": "CC(=O)CCCOC=O + C (methane) → CC(C)=O (acetone) + CCCOC=O", "type": "exchange of groups with methane", "heat_of_reaction_kj_per_mol": 17}
{"reaction": "CC(=O)CCCOC=O + [H][H] (hydrogen) → CC(O)CCCOC=O", "type": "hydrogenation of the C=O bond", "heat_of_reaction_kj_per_mol": -48}
{"reaction": "CC(=O)CCCOC=O + ClCl (chlorine) → CC(=O)C(Cl)CCOC=O + Cl (hydrogen chloride)", "type": "chlorination of a saturated carbon", "heat_of_reaction_kj_per_mol": -112}